Calculated positions (bohr) and forces (hartree/bohr, ±0.00018), a distorted molecule. Atoms in the order of the SMILES, hydrogens last

FC(F)(F)OC/N=C\c1ccccc1

Energy above the relaxed shape: 0.0782 hartree

atom,x (bohr),y (bohr),z (bohr),Fx (hartree/bohr),Fy (hartree/bohr),Fz (hartree/bohr)
F1,-1.217,4.602,8.254,-0.0005,0.0087,-0.0138
C2,-1.224,3.471,5.982,-0.0130,-0.1040,0.1174
F3,-3.557,2.310,5.827,0.0123,-0.0029,0.0035
F4,-1.108,4.854,4.198,0.0098,0.1032,-0.1038
O5,0.728,1.788,6.090,-0.0075,0.0026,-0.0051
C6,1.132,0.517,3.750,-0.0560,-0.1162,0.0394
N7,2.808,1.631,2.238,0.0449,0.0288,-0.0813
C8,2.830,1.367,-0.248,-0.0093,0.0022,0.0457
C9,1.175,-0.230,-1.895,0.0229,0.0012,0.0223
C10,0.685,0.679,-4.302,-0.0397,-0.0424,-0.0157
C11,-0.931,-0.863,-5.889,0.0497,0.1143,-0.0256
C12,-1.712,-3.030,-4.987,-0.0721,-0.0827,-0.0841
C13,-1.159,-4.079,-2.778,0.0326,0.0046,0.0698
C14,0.362,-2.645,-1.098,-0.0344,0.0155,-0.0753
H15,-0.801,0.067,2.829,0.0250,0.0100,0.0138
H16,1.836,-1.713,4.501,-0.0143,0.0646,-0.0224
H17,4.186,2.587,-1.197,-0.0008,-0.0032,-0.0011
H18,1.298,2.471,-4.927,0.0089,0.0156,-0.0040
H19,-1.411,-0.046,-7.828,0.0046,-0.0199,0.0307
H20,-2.872,-4.257,-6.389,0.0165,0.0218,0.0269
H21,-1.891,-5.910,-2.286,0.0019,-0.0020,0.0031
H22,0.748,-3.384,0.605,0.0187,-0.0199,0.0596

Bond to hydrogen, length, relaxed length, force on H away from its neighbour:
C6–H15 2.188 2.063 -0.0300
C6–H16 2.456 2.055 -0.0696
C8–H17 2.056 2.057 -0.0019
C10–H18 1.994 2.044 0.0180
C11–H19 2.158 2.042 -0.0361
C12–H20 2.195 2.042 -0.0381
C13–H21 2.032 2.043 0.0019
C14–H22 1.896 2.042 0.0651